## Electron affinities of radicals, calculated (isolated molecules, 298.15 K, from a machine-learned potential, ±0.02 eV)

| radical | anion | electron affinity (eV) |
| --- | --- | --- |
| [NH]CC=CCON=O | [NH-]CC=CCON=O | 1.179 |
| N#C[CH]C=CCCc1ccccc1 | N#C[CH-]C=CCCc1ccccc1 | 1.698 |
| NC(=O)[CH]C=CCCO | NC(=O)[CH-]C=CCCO | 1.825 |
| NC(=O)[CH]C=CCC(N)=O | NC(=O)[CH-]C=CCC(N)=O | 1.967 |
| N#C[CH]C=CCC(F)(F)F | N#C[CH-]C=CCC(F)(F)F | 2.090 |
| NC(=O)[CH]C=CC[N+](=O)[O-] | NC(=O)[CH-]C=CC[N+](=O)[O-] | 2.178 |
| N#C[CH]C=CC[N+](=O)[O-] | N#C[CH-]C=CC[N+](=O)[O-] | 2.403 |
| NC(=O)CC=CCC[O] | NC(=O)CC=CCC[O-] | 3.001 |
| [NH]C(=O)CC=CCBr | [NH-]C(=O)CC=CCBr | 3.195 |
| [NH]C(=O)CC=CCCO | [NH-]C(=O)CC=CCCO | 3.339 |
| [NH]C(=O)CC=CC[N+](=O)[O-] | [NH-]C(=O)CC=CC[N+](=O)[O-] | 3.371 |
| [NH]C(=O)CC=CCC(N)=O | [NH-]C(=O)CC=CCC(N)=O | 3.413 |